Computed reaction enthalpies from bond strengths (isolated molecules, 298.15 K, bond dissociation enthalpies in kJ/mol, from a machine-learned potential, ±2 kJ/mol):

C=CC(=O)CCO + chlorine (ClCl) → O=C(Cl)CCO + vinyl chloride (C=CCl); broken C-C in C=CC(=O)CCO 404, Cl-Cl in chlorine (ClCl) 242; formed C-Cl in O=C(Cl)CCO 354, C-Cl in vinyl chloride (C=CCl) 396; ΔH 646 - 750 = -104 kJ/mol

C=CCN=C + hydrogen fluoride (F) → C=NF + propene (C=CC); broken N-C in C=CCN=C 244, F-H in hydrogen fluoride (F) 570; formed N-F in C=NF 279, C-H in propene (C=CC) 366; ΔH 814 - 645 = 169 kJ/mol

CC(=O)OCC(C)C=O + methane (C) → CC(=O)OCC(C)(C)C=O + hydrogen ([H][H]); broken C-H in CC(=O)OCC(C)C=O 370, C-H in methane (C) 438; formed C-C in CC(=O)OCC(C)(C)C=O 331, H-H in hydrogen ([H][H]) 435; ΔH 808 - 766 = 42 kJ/mol

NC(S)c1ccccc1 + chlorine (ClCl) → NC(S)c1cccc(Cl)c1 + hydrogen chloride (Cl); broken C-H in NC(S)c1ccccc1 471, Cl-Cl in chlorine (ClCl) 242; formed C-Cl in NC(S)c1cccc(Cl)c1 406, H-Cl in hydrogen chloride (Cl) 431; ΔH 713 - 837 = -124 kJ/mol

C=CCC=N + water (O) → C=CCC=NO + hydrogen ([H][H]); broken N-H in C=CCC=N 376, O-H in water (O) 496; formed N-O in C=CCC=NO 258, H-H in hydrogen ([H][H]) 435; ΔH 872 - 693 = 179 kJ/mol

CC(C)(C)C=CCO + ammonia (N) → NC=CCO + isobutane (CC(C)C); broken C-C in CC(C)(C)C=CCO 411, N-H in ammonia (N) 449; formed C-N in NC=CCO 433, C-H in isobutane (CC(C)C) 405; ΔH 860 - 838 = 22 kJ/mol

O=C1CC1OC(F)(F)F + chlorine (ClCl) → O=C1CC1(Cl)OC(F)(F)F + hydrogen chloride (Cl); broken C-H in O=C1CC1OC(F)(F)F 402, Cl-Cl in chlorine (ClCl) 242; formed C-Cl in O=C1CC1(Cl)OC(F)(F)F 321, H-Cl in hydrogen chloride (Cl) 431; ΔH 644 - 752 = -108 kJ/mol